## Computed tautomers (isolated molecules, 298.15 K, ±0.016 eV)

tautomer A	tautomer B	ΔH (A to B) (eV)	ΔG (A to B) (eV)
CCC(Cl)=C(O)O	CCC(Cl)C(=O)O	-0.913	-0.893
NCC=C(O)NCN	NCCC(=O)NCN	-0.969	-0.981
NCCC(O)=NCN	NCCC(=O)NCN	-0.557	-0.564